## Electron affinities of radicals (computed, gas phase, 298.15 K, ±0.5 kcal/mol)

radical	anion	electron affinity (kcal/mol)
CCCC=CC(=O)[CH]Cl	CCCC=CC(=O)[CH-]Cl	48.0